Conformers of CN(C)CC(=O)OP(=O)(O)O (computed, isolated molecules, atoms numbered as in the SMILES, hydrogens last, machine-learned potential, ±0.4 kJ/mol)

conformer: shape | relative energy (kJ/mol)
1: C1-N2-C4-C5 -67°; N2-C4-C5-O6 121°; C4-C5-O7-P8 -16°; C5-O7-P8-O9 -49°; O7-P8-O10-H20 103°; hydrogen bond O11-H···N2 1.69 Å | 0.0
2: C1-N2-C4-C5 167°; N2-C4-C5-O6 117°; C4-C5-O7-P8 -7°; C5-O7-P8-O9 -51°; O7-P8-O10-H20 -58°; hydrogen bond O10-H···N2 1.72 Å | 3.7
3: C1-N2-C4-C5 -165°; N2-C4-C5-O6 0°; C4-C5-O7-P8 167°; C5-O7-P8-O9 -77°; O7-P8-O10-H20 -55°; hydrogen bond O10-H···O6 2.01 Å | 14.5
4: C1-N2-C4-C5 -73°; N2-C4-C5-O6 -1°; C4-C5-O7-P8 -174°; C5-O7-P8-O9 -168°; O7-P8-O10-H20 43°; hydrogen bond O10-H···O6 1.90 Å | 14.7
5: C1-N2-C4-C5 54°; N2-C4-C5-O6 -139°; C4-C5-O7-P8 -172°; C5-O7-P8-O9 -168°; O7-P8-O10-H20 41°; hydrogen bond O10-H···O6 1.88 Å | 18.1